Calculated bond lengths and angles (isolated molecules, atoms numbered as in the SMILES, hydrogens last):

N/C=C\c1ccc(Cl)cc1

bond: length (Å)
N1-C2: 1.388
C2=C3: 1.344
C3-C4: 1.464
C4:C5: 1.401
C5:C6: 1.386
C6:C7: 1.389
C7-Cl8: 1.732
C7:C9: 1.386
C9:C10: 1.390
C10:C4: 1.400

angle: value (degrees)
N1-C2-C3: 127.4
C2-C3-C4: 126.7
C3-C4-C5: 119.4
C3-C4-C10: 122.9
C5-C4-C10: 117.7
C4-C5-C6: 121.6
C5-C6-C7: 119.2
C6-C7-Cl8: 119.6
C6-C7-C9: 120.8
Cl8-C7-C9: 119.7
C7-C9-C10: 119.4
C9-C10-C4: 121.3

N/C=C/c1ccc(N)cc1

bond: length (Å)
N1-C2: 1.395
C2=C3: 1.340
C3-C4: 1.464
C4:C5: 1.400
C5:C6: 1.386
C6:C7: 1.396
C7-N8: 1.401
C7:C9: 1.394
C9:C10: 1.388
C10:C4: 1.398

angle: value (degrees)
N1-C2-C3: 125.3
C2-C3-C4: 125.2
C3-C4-C5: 123.2
C3-C4-C10: 119.7
C5-C4-C10: 117.1
C4-C5-C6: 121.5
C5-C6-C7: 120.8
C6-C7-N8: 120.7
C6-C7-C9: 118.3
N8-C7-C9: 120.9
C7-C9-C10: 120.5
C9-C10-C4: 121.8

NC/C=C\Br

bond: length (Å)
N1-C2: 1.464
C2-C3: 1.493
C3=C4: 1.329
C4-Br5: 1.889

angle: value (degrees)
N1-C2-C3: 109.2
C2-C3-C4: 127.5
C3-C4-Br5: 124.3

NC/C=C/C=O

bond: length (Å)
N1-C2: 1.450
C2-C3: 1.500
C3=C4: 1.337
C4-C5: 1.466
C5=O6: 1.211

angle: value (degrees)
N1-C2-C3: 117.8
C2-C3-C4: 126.0
C3-C4-C5: 120.3
C4-C5-O6: 124.2

NC/C=C/CC(=O)O

bond: length (Å)
N1-C2: 1.463
C2-C3: 1.494
C3=C4: 1.332
C4-C5: 1.494
C5-C6: 1.506
C6=O7: 1.202
C6-O8: 1.350

angle: value (degrees)
N1-C2-C3: 109.4
C2-C3-C4: 123.7
C3-C4-C5: 123.6
C4-C5-C6: 112.5
C5-C6-O7: 126.1
C5-C6-O8: 111.3
O7-C6-O8: 122.6

NC/C=C\CC(=O)O

bond: length (Å)
N1-C2: 1.476
C2-C3: 1.503
C3=C4: 1.336
C4-C5: 1.501
C5-C6: 1.525
C6=O7: 1.202
C6-O8: 1.335

angle: value (degrees)
N1-C2-C3: 110.1
C2-C3-C4: 123.8
C3-C4-C5: 125.2
C4-C5-C6: 111.3
C5-C6-O7: 122.8
C5-C6-O8: 115.4
O7-C6-O8: 121.8